## Bond dissociation enthalpy by substituent (calculated, isolated molecules, 298.15 K, ±0.6 kcal/mol)

substituent: molecule | product | bond dissociation enthalpy (kcal/mol)
silyl: [SiH3]CCCBr | [CH2]C[SiH3] + [CH2]Br | 87.5
trimethylsilyl: C[Si](C)(C)CCCBr | [CH2]C[Si](C)(C)C + [CH2]Br | 87.6
dimethylphosphino: CP(C)CCCBr | [CH2]CP(C)C + [CH2]Br | 88.4
isopropyl: CC(C)CCCBr | [CH2]CC(C)C + [CH2]Br | 89.7
cyclobutyl: BrCCCC1CCC1 | [CH2]Br + [CH2]CC1CCC1 | 90.0
benzyl: BrCCCCc1ccccc1 | [CH2]Br + [CH2]CCc1ccccc1 | 90.1
2-oxopropyl: CC(=O)CCCCBr | [CH2]CCC(C)=O + [CH2]Br | 90.3
formyl: O=CCCCBr | [CH2]CC=O + [CH2]Br | 90.4
isopropenyl: C=C(C)CCCBr | [CH2]CC(=C)C + [CH2]Br | 90.5
methoxymethyl: COCCCCBr | [CH2]CCOC + [CH2]Br | 90.5
vinyl: C=CCCCBr | [CH2]CC=C + [CH2]Br | 90.7
methoxycarbonyl: COC(=O)CCCBr | [CH2]CC(=O)OC + [CH2]Br | 90.8
fluoro: FCCCBr | [CH2]CF + [CH2]Br | 90.9
acetyl: CC(=O)CCCBr | [CH2]CC(C)=O + [CH2]Br | 90.9
trifluoromethoxy: FC(F)(F)OCCCBr | [CH2]COC(F)(F)F + [CH2]Br | 91.2
4-fluorophenyl: Fc1ccc(CCCBr)cc1 | [CH2]Cc1ccc(F)cc1 + [CH2]Br | 91.3
propynyl: CC#CCCCBr | [CH2]CC#CC + [CH2]Br | 91.4
4-methylphenyl: Cc1ccc(CCCBr)cc1 | [CH2]Cc1ccc(C)cc1 + [CH2]Br | 91.4
acetamido: CC(=O)NCCCBr | [CH2]CNC(C)=O + [CH2]Br | 91.7
2-furyl: BrCCCc1ccco1 | [CH2]Br + [CH2]Cc1ccco1 | 91.8

amino: CS(=O)(=O)c1ccc2c(N)c[nH]c2c1 | CS(=O)(=O)c1ccc2c(N)[c][nH]c2c1 + [H] | 111.9
hydroxy: CS(=O)(=O)c1ccc2c(O)c[nH]c2c1 | CS(=O)(=O)c1ccc2c(O)[c][nH]c2c1 + [H] | 114.3
carbamoyl: CS(=O)(=O)c1ccc2c(C(N)=O)c[nH]c2c1 | CS(=O)(=O)c1ccc2c(C(N)=O)[c][nH]c2c1 + [H] | 118.5
ethyl: CCc1c[nH]c2cc(S(C)(=O)=O)ccc12 | CCc1[c][nH]c2cc(S(C)(=O)=O)ccc12 + [H] | 119.1
methyl: Cc1c[nH]c2cc(S(C)(=O)=O)ccc12 | Cc1[c][nH]c2cc(S(C)(=O)=O)ccc12 + [H] | 119.3
H: CS(=O)(=O)c1ccc2cc[nH]c2c1 | CS(=O)(=O)c1ccc2c[c][nH]c2c1 + [H] | 119.4
hydroxymethyl: CS(=O)(=O)c1ccc2c(CO)c[nH]c2c1 | CS(=O)(=O)c1ccc2c(CO)[c][nH]c2c1 + [H] | 119.4
cyclopropyl: CS(=O)(=O)c1ccc2c(C3CC3)c[nH]c2c1 | CS(=O)(=O)c1ccc2c(C3CC3)[c][nH]c2c1 + [H] | 119.4
formyl: CS(=O)(=O)c1ccc2c(C=O)c[nH]c2c1 | CS(=O)(=O)c1ccc2c(C=O)[c][nH]c2c1 + [H] | 119.7
methylthio: CSc1c[nH]c2cc(S(C)(=O)=O)ccc12 | CSc1[c][nH]c2cc(S(C)(=O)=O)ccc12 + [H] | 120.2
mercapto: CS(=O)(=O)c1ccc2c(S)c[nH]c2c1 | CS(=O)(=O)c1ccc2c(S)[c][nH]c2c1 + [H] | 120.3
ethynyl: C#Cc1c[nH]c2cc(S(C)(=O)=O)ccc12 | C#Cc1[c][nH]c2cc(S(C)(=O)=O)ccc12 + [H] | 120.4
methoxycarbonyl: COC(=O)c1c[nH]c2cc(S(C)(=O)=O)ccc12 | COC(=O)c1[c][nH]c2cc(S(C)(=O)=O)ccc12 + [H] | 120.4
carboxy: CS(=O)(=O)c1ccc2c(C(=O)O)c[nH]c2c1 | CS(=O)(=O)c1ccc2c(C(=O)O)[c][nH]c2c1 + [H] | 120.6
cyano: CS(=O)(=O)c1ccc2c(C#N)c[nH]c2c1 | CS(=O)(=O)c1ccc2c(C#N)[c][nH]c2c1 + [H] | 120.9
trifluoromethyl: CS(=O)(=O)c1ccc2c(C(F)(F)F)c[nH]c2c1 | CS(=O)(=O)c1ccc2c(C(F)(F)F)[c][nH]c2c1 + [H] | 120.9
bromo: CS(=O)(=O)c1ccc2c(Br)c[nH]c2c1 | CS(=O)(=O)c1ccc2c(Br)[c][nH]c2c1 + [H] | 120.9
chloro: CS(=O)(=O)c1ccc2c(Cl)c[nH]c2c1 | CS(=O)(=O)c1ccc2c(Cl)[c][nH]c2c1 + [H] | 121.1
methylsulfonyl: CS(=O)(=O)c1ccc2c(S(C)(=O)=O)c[nH]c2c1 | CS(=O)(=O)c1ccc2c(S(C)(=O)=O)[c][nH]c2c1 + [H] | 121.6
nitro: CS(=O)(=O)c1ccc2c([N+](=O)[O-])c[nH]c2c1 | CS(=O)(=O)c1ccc2c([N+](=O)[O-])[c][nH]c2c1 + [H] | 122.2

tert-butyl: CC(C)(C)c1cccc(Cc2ccccc2)c1 | CC(C)(C)c1c[c]cc(Cc2ccccc2)c1 + [H] | 112.0
isopropyl: CC(C)c1cccc(Cc2ccccc2)c1 | CC(C)c1c[c]cc(Cc2ccccc2)c1 + [H] | 112.2
methyl: Cc1cccc(Cc2ccccc2)c1 | Cc1c[c]cc(Cc2ccccc2)c1 + [H] | 112.3
acetamido: CC(=O)Nc1cccc(Cc2ccccc2)c1 | CC(=O)Nc1c[c]cc(Cc2ccccc2)c1 + [H] | 112.4
H: benzylbenzene, c1ccc(Cc2ccccc2)cc1 | [c]1cccc(Cc2ccccc2)c1 + [H] | 112.4
vinyl: C=Cc1cccc(Cc2ccccc2)c1 | C=Cc1c[c]cc(Cc2ccccc2)c1 + [H] | 112.4
2-hydroxyethyl: OCCc1cccc(Cc2ccccc2)c1 | OCCc1c[c]cc(Cc2ccccc2)c1 + [H] | 112.4
mercapto: Sc1cccc(Cc2ccccc2)c1 | Sc1c[c]cc(Cc2ccccc2)c1 + [H] | 112.5
methoxy: COc1cccc(Cc2ccccc2)c1 | COc1c[c]cc(Cc2ccccc2)c1 + [H] | 112.5
bromo: Brc1cccc(Cc2ccccc2)c1 | Brc1c[c]cc(Cc2ccccc2)c1 + [H] | 112.6
carbamoyl: NC(=O)c1cccc(Cc2ccccc2)c1 | NC(=O)c1c[c]cc(Cc2ccccc2)c1 + [H] | 112.7
methoxycarbonyl: COC(=O)c1cccc(Cc2ccccc2)c1 | COC(=O)c1c[c]cc(Cc2ccccc2)c1 + [H] | 112.8
fluoro: Fc1cccc(Cc2ccccc2)c1 | Fc1c[c]cc(Cc2ccccc2)c1 + [H] | 112.9
cyanomethyl: N#CCc1cccc(Cc2ccccc2)c1 | N#CCc1c[c]cc(Cc2ccccc2)c1 + [H] | 112.9
trifluoromethyl: FC(F)(F)c1cccc(Cc2ccccc2)c1 | FC(F)(F)c1c[c]cc(Cc2ccccc2)c1 + [H] | 113.1